Tautomers (computed, gas phase, 298.15 K, from a machine-learned potential, ±0.5 kcal/mol):

{"tautomer_a": "CC(=O)c1cc(CN)ccn1", "tautomer_b": "C=C(O)c1cc(CN)ccn1", "delta_h_a_to_b_kcal_per_mol": 8.2, "delta_g_a_to_b_kcal_per_mol": 9.0, "b_at_equilibrium": "<1"}
{"tautomer_a": "CC(=O)c1cc(CO)ccn1", "tautomer_b": "C=C(O)c1cc(CO)ccn1", "delta_h_a_to_b_kcal_per_mol": 8.2, "delta_g_a_to_b_kcal_per_mol": 9.0, "b_at_equilibrium": "<1"}
{"tautomer_a": "CC(=O)c1cc(Cl)ccn1", "tautomer_b": "C=C(O)c1cc(Cl)ccn1", "delta_h_a_to_b_kcal_per_mol": 8.2, "delta_g_a_to_b_kcal_per_mol": 8.9, "b_at_equilibrium": "<1"}
{"tautomer_a": "CC(=O)c1cc(N(C)C)ccn1", "tautomer_b": "C=C(O)c1cc(N(C)C)ccn1", "delta_h_a_to_b_kcal_per_mol": 8.5, "delta_g_a_to_b_kcal_per_mol": 9.3, "b_at_equilibrium": "<1"}
{"tautomer_a": "CC(=O)c1cc(N)ccn1", "tautomer_b": "C=C(O)c1cc(N)ccn1", "delta_h_a_to_b_kcal_per_mol": 8.4, "delta_g_a_to_b_kcal_per_mol": 9.2, "b_at_equilibrium": "<1"}
{"tautomer_a": "CC(=O)c1cc(N)ccn1", "tautomer_b": "C=C(O)c1cc(=N)cc[nH]1", "delta_h_a_to_b_kcal_per_mol": 28.6, "delta_g_a_to_b_kcal_per_mol": 29.0, "b_at_equilibrium": "<1"}
{"tautomer_a": "CC(=O)c1cc(N)ccn1", "tautomer_b": "CC(=O)c1cc(=N)cc[nH]1", "delta_h_a_to_b_kcal_per_mol": 13.7, "delta_g_a_to_b_kcal_per_mol": 13.9, "b_at_equilibrium": "<1"}
{"tautomer_a": "CC(=O)c1cc(S(C)(=O)=O)ccn1", "tautomer_b": "C=C(O)c1cc(S(C)(=O)=O)ccn1", "delta_h_a_to_b_kcal_per_mol": 7.8, "delta_g_a_to_b_kcal_per_mol": 8.6, "b_at_equilibrium": "<1"}
{"tautomer_a": "CC(=O)c1ccnc(-c2ccccc2)c1", "tautomer_b": "C=C(O)c1ccnc(-c2ccccc2)c1", "delta_h_a_to_b_kcal_per_mol": 11.0, "delta_g_a_to_b_kcal_per_mol": 11.4, "b_at_equilibrium": "<1"}
{"tautomer_a": "CC(=O)c1ccnc(Br)c1", "tautomer_b": "C=C(O)c1ccnc(Br)c1", "delta_h_a_to_b_kcal_per_mol": 10.7, "delta_g_a_to_b_kcal_per_mol": 11.1, "b_at_equilibrium": "<1"}